Calculated positions (Å), displacements from the relaxed shape (Å), forces (eV/Å, ±0.009) and work on the way back, half of force times distance (eV), a distorted molecule. Atoms in the order of the SMILES, hydrogens last

C[S@@](=O)N[C@H](N)C(=O)O:

atom x y z dx dy dz Fx Fy Fz work
C1 -0.906 -3.042 0.350 0.065 -0.344 0.236 -2.103 13.709 -9.056 3.495
S2 0.177 -1.650 0.950 0.044 -0.141 0.080 -3.426 0.501 2.016 0.030
O3 1.496 -1.964 0.566 -0.006 0.010 -0.032 3.813 -0.783 -1.302 -0.005
N4 -0.493 -0.386 -0.005 -0.193 -0.123 0.181 3.819 1.807 -4.337 0.872
C5 0.580 0.943 0.047 0.084 0.001 0.032 -15.542 1.891 2.442 0.613
N6 0.129 1.687 1.144 0.021 -0.042 -0.022 -5.116 2.796 0.018 0.113
C7 0.373 1.816 -1.109 -0.002 0.037 0.157 -0.091 -5.764 -10.381 0.921
O8 0.355 1.231 -2.351 0.096 -0.051 0.000 -0.132 2.609 6.588 0.073
O9 0.402 3.074 -1.028 -0.050 -0.016 0.031 -0.275 0.919 -3.998 0.062
H10 -0.761 -3.803 0.818 0.074 -0.173 0.164 1.664 -9.007 4.965 -1.248
H11 -1.897 -2.479 0.379 0.100 -0.130 0.183 0.787 -1.530 0.507 -0.185
H12 -0.658 -2.813 -0.850 0.017 0.013 0.076 -0.399 -1.925 2.932 -0.096
H13 -0.024 -0.395 -1.044 0.202 0.150 0.119 -2.208 -1.605 1.650 0.245
H14 1.432 0.715 0.028 -0.130 0.007 -0.088 12.491 -3.880 0.582 0.851
H15 -1.037 1.692 1.439 -0.143 0.024 0.137 4.296 -0.379 -2.140 0.458
H16 0.470 1.498 1.992 -0.084 0.103 -0.015 2.311 -1.159 3.687 0.184
H17 0.439 3.181 -0.148 -0.017 -0.021 -0.058 0.113 1.795 5.826 0.189

Sum of the work: 6.573 eV. Energy above the relaxed shape: 6.493 eV